## Bonds broken and formed (calculated, isolated molecules, 298.15 K, bond dissociation enthalpies in kcal/mol, ±0.4 kcal/mol)

C=NCC#CC + hydrogen bromide, Br → bromomethane, CBr + C#CCN=C; broken C-C in C=NCC#CC 125.8, Br-H in hydrogen bromide, Br 87.2; formed C-Br in bromomethane, CBr 70.2, C-H in C#CCN=C 133.5; ΔH 213.0 - 203.7 = 9.3 kcal/mol